**Reaction enthalpies from bond strengths, calculated (gas phase, 298.15 K, bond dissociation enthalpies in kcal/mol, ±0.5 kcal/mol)**

CC(=O)NCC=CCO + methane (C) → acetone (CC(C)=O) + NCC=CCO: ΔH 18.8 kcal/mol
  broken: C-N in CC(=O)NCC=CCO 98.6, C-H in methane (C) 104.7
  formed: C-C in acetone (CC(C)=O) 84.2, N-H in NCC=CCO 100.3

CC(O)=CO + chloromethane (CCl) → methanol (CO) + CC(O)=CCl: ΔH 2.0 kcal/mol
  broken: O-C in CC(O)=CO 108.9, C-Cl in chloromethane (CCl) 83.6
  formed: O-C in methanol (CO) 91.8, C-Cl in CC(O)=CCl 98.7

CN(C=CF)CP(C)C + hydrogen ([H][H]) → CNC=CF + CP(C)C: ΔH -17.1 kcal/mol
  broken: N-C in CN(C=CF)CP(C)C 59.6, H-H in hydrogen ([H][H]) 104.1
  formed: N-H in CNC=CF 83.4, C-H in CP(C)C 97.4